Enthalpies of isomers (computed, isolated molecules, 298.15 K)

C13H17N (±0.6 kcal/mol):

| isomer | ΔH relative to the lowest isomer listed (kcal/mol) |
| --- | --- |
| NC[C@@H]1C=CCC[C@H]1c1ccccc1 | 4.3 |
| N[C@@H]1C=CCC[C@H]1Cc1ccccc1 | 3.2 |
| Cc1ccc([C@@H]2C=CCC[C@H]2N)cc1 | 0.0 |

C8H7NO4 (±0.6 kcal/mol):

| isomer | ΔH relative to the lowest isomer listed (kcal/mol) |
| --- | --- |
| N#C[C@@](O)(Cc1ccco1)C(=O)O | 0.0 |
| O=COCc1ccc([N+](=O)[O-])cc1 | 46.4 |
| O=C[C@@H](/C=C/[N+](=O)[O-])c1ccco1 | 85.7 |

C8H14O4 (±0.2 kcal/mol):

| isomer | ΔH relative to the lowest isomer listed (kcal/mol) |
| --- | --- |
| CC(=O)O[C@@H]1CCC[C@@H](OO)C1 | 0.1 |
| CC(=O)O[C@@H]1CCC[C@H](OO)C1 | 0.0 |

C11H10ClN (±0.6 kcal/mol):

| isomer | ΔH relative to the lowest isomer listed (kcal/mol) |
| --- | --- |
| C/C(=C/CCl)c1ccc(C#N)cc1 | 0.0 |
| C=CC[C@@H](C#N)c1ccc(Cl)cc1 | 6.0 |
| C#CC/C(=N\C)c1ccc(Cl)cc1 | 39.9 |
| Cl/C=C/C=C/C=C/c1ccncc1 | 20.4 |
| C=C/C=C/C=N/c1ccc(Cl)cc1 | 18.1 |
| C#CCC(=N)Cc1ccc(Cl)cc1 | 32.3 |